## Calculated reaction enthalpies from bond strengths (gas phase, 298.15 K, bond dissociation enthalpies in kcal/mol, ±0.4 kcal/mol)

N#CC(F)Cl + N (ammonia) -> N#CC(N)F + Cl (hydrogen chloride); broken C-Cl in N#CC(F)Cl 72.2, N-H in N (ammonia) 107.2; formed C-N in N#CC(N)F 87.0, Cl-H in Cl (hydrogen chloride) 103.0; ΔH 179.4 - 190.0 = -10.6 kcal/mol

O=CC(F)Cl + C (methane) -> CC(F)C=O + Cl (hydrogen chloride); broken C-Cl in O=CC(F)Cl 72.5, C-H in C (methane) 104.7; formed C-C in CC(F)C=O 82.7, Cl-H in Cl (hydrogen chloride) 103.0; ΔH 177.2 - 185.7 = -8.5 kcal/mol

O=[N+]([O-])C(F)Cl + F (hydrogen fluoride) -> FF (fluorine) + O=[N+]([O-])CCl; broken F-C in O=[N+]([O-])C(F)Cl 104.7, F-H in F (hydrogen fluoride) 136.3; formed F-F in FF (fluorine) 38.3, C-H in O=[N+]([O-])CCl 93.6; ΔH 241.0 - 131.9 = 109.1 kcal/mol

C#CC(C)(N)C#N + Cl (hydrogen chloride) -> C#CCl (chloroacetylene) + CC(N)C#N; broken C-C in C#CC(C)(N)C#N 102.9, Cl-H in Cl (hydrogen chloride) 103.0; formed C-Cl in C#CCl (chloroacetylene) 109.6, C-H in CC(N)C#N 82.9; ΔH 205.9 - 192.5 = 13.4 kcal/mol